# Electron affinities of radicals, computed (isolated molecules, 298.15 K, ±0.02 eV)

| radical | anion | electron affinity (eV) |
| --- | --- | --- |
| [O]Cc1cc(O)ccc1Br | [O-]Cc1cc(O)ccc1Br | 2.455 |
| [O]c1ccc(Br)c(CO)c1 | [O-]c1ccc(Br)c(CO)c1 | 2.701 |
| CCc1ccc(C([O])=O)cc1 | CCc1ccc(C(=O)[O-])cc1 | 3.555 |
| CC(C)CN(C)C(=O)[CH]C1CO1 | CC(C)CN(C)C(=O)[CH-]C1CO1 | 1.885 |
| O=C(OC1C[N]C2CCCCC21)c1cccnn1 | O=C(OC1C[N-]C2CCCCC21)c1cccnn1 | 1.065 |
| COc1cccnc1[NH] | COc1cccnc1[NH-] | 2.007 |
| CSc1cccc([N]CC(C)=O)c1 | CSc1cccc([N-]CC(C)=O)c1 | 2.141 |
| CSc1cccc(N[CH]C(C)=O)c1 | CSc1cccc(N[CH-]C(C)=O)c1 | 1.601 |
| [CH2]C(=O)CNc1cccc(SC)c1 | [CH2-]C(=O)CNc1cccc(SC)c1 | 2.419 |